Calculated heats of reaction (isolated molecules, 298.15 K, from a machine-learned potential, ±0.8 kcal/mol)

{"reaction": "ClCCSCc1ccco1 + O[N+](=O)[O-] ⇌ O=[N+]([O-])c1coc(CSCCCl)c1 + O", "reaction_enthalpy_kcal_per_mol": -26.3}